# Computed proton affinities (isolated molecules, 298.15 K, from a machine-learned potential, ±0.5 kcal/mol)

## C#CSc1nnno1

ion formed: atom | proton affinity (kcal/mol)
- C#CSc1[nH+]nno1: N | 194.3
- C#CSc1n[nH+]no1: N | 183.1
- C#CSc1nn[nH+]o1: N | 174.3

## C#Cc1[nH]ccc1S

- C#Cc1[nH]ccc1[SH2+]: S | 194.5

## C#Cc1c[nH]c(N)c1

- C#Cc1c[nH]c([NH3+])c1: N | 203.3